Ge13 clusters (from a machine-learned potential, ±0.05 eV), calculated:

| isomer | shape | relative energy (eV) |
| --- | --- | --- |
| A | compact | 0.0 |
| B | compact | 0.2 |
| C | compact | 0.2 |
| D | compact | 0.3 |
| E | compact | 0.3 |
| F | compact | 0.4 |

Isomer A (Å):
Ge -0.355 -1.755 0.359
Ge 2.133 -0.968 1.041
Ge 1.010 1.093 2.634
Ge -3.434 -1.457 0.266
Ge -1.456 0.264 1.916
Ge -1.939 -2.290 2.408
Ge -3.555 1.028 0.767
Ge 0.534 -3.021 2.568
Ge 1.891 -1.110 3.580
Ge 0.435 0.758 0.136
Ge -1.980 0.416 -1.126
Ge -0.589 -0.956 4.162
Ge -1.859 -2.068 -1.627

Isomer B (Å):
atom,x,y,z
Ge,1.721,0.361,-1.424
Ge,-3.227,2.037,-0.179
Ge,-0.378,-1.175,-1.838
Ge,1.537,0.976,1.077
Ge,-3.502,1.818,-2.625
Ge,-0.914,1.388,-1.695
Ge,-4.451,-0.061,-0.642
Ge,-2.879,-0.611,-2.520
Ge,0.911,2.837,-0.686
Ge,-0.972,2.126,0.977
Ge,0.820,-1.433,0.493
Ge,-1.818,-0.400,0.209
Ge,-0.534,-0.034,2.371

Isomer C (Å):
Ge 0.740 1.685 -2.790
Ge -0.006 -0.645 -1.431
Ge 0.832 0.979 2.081
Ge -0.763 -1.290 2.156
Ge -0.774 1.520 -0.021
Ge 1.364 3.422 -0.817
Ge 1.872 0.637 -0.203
Ge 1.519 -1.648 0.786
Ge -2.378 -0.534 0.095
Ge 3.096 2.006 -1.908
Ge -1.790 1.028 2.248
Ge -0.791 -2.618 -0.075
Ge -0.924 3.367 -1.719